## Computed conformers (isolated molecules, atoms numbered as in the SMILES, hydrogens last, ±0.004 eV)

### N#CC[C@@H](CN)CC(N)=O

| conformer | shape | energy above the lowest (eV) |
| --- | --- | --- |
| 1 | C2-C3-C4-C5 -73°; C3-C4-C5-N6 -62°; C4-C5-N6-H16 -75°; C3-C4-C7-C8 56°; C4-C7-C8-N9 -115° | 0.000 |
| 2 | C2-C3-C4-C5 -178°; C3-C4-C5-N6 51°; C4-C5-N6-H16 74°; C3-C4-C7-C8 -56°; C4-C7-C8-N9 98°; hydrogen bond N6-H···O10 2.09 Å | 0.005 |
| 3 | C2-C3-C4-C5 59°; C3-C4-C5-N6 174°; C4-C5-N6-H16 61°; C3-C4-C7-C8 -68°; C4-C7-C8-N9 -95°; hydrogen bond N9-H···N6 2.30 Å | 0.007 |
| 4 | C2-C3-C4-C5 -178°; C3-C4-C5-N6 -59°; C4-C5-N6-H16 -75°; C3-C4-C7-C8 -53°; C4-C7-C8-N9 108° | 0.026 |
| 5 | C2-C3-C4-C5 55°; C3-C4-C5-N6 70°; C4-C5-N6-H16 -69°; C3-C4-C7-C8 -180°; C4-C7-C8-N9 97° | 0.065 |

### COC/C(C)=C\c1ccc(C)cc1

| conformer | shape | energy above the lowest (eV) |
| --- | --- | --- |
| 1 | C1-O2-C3-C4 -179°; O2-C3-C4-C5 80°; C4-C6-C7-C8 39° | 0.000 |
| 2 | C1-O2-C3-C4 -178°; O2-C3-C4-C5 80°; C4-C6-C7-C8 39° | 0.000 |
| 3 | C1-O2-C3-C4 -71°; O2-C3-C4-C5 -48°; C4-C6-C7-C8 45° | 0.017 |

### O=[N+]([O-])CB[SiH3]

| conformer | shape | energy above the lowest (eV) |
| --- | --- | --- |
| 1 | O1-N2-C4-B5 -88°; N2-C4-B5-Si6 0° | 0.000 |
| 2 | O1-N2-C4-B5 89°; N2-C4-B5-Si6 0° | 0.036 |
| 3 | O1-N2-C4-B5 87°; N2-C4-B5-Si6 -180° | 0.039 |

### CC(C)(OCCC(F)F)n1nc(S)nc1C(=O)O

| conformer | shape | energy above the lowest (eV) |
| --- | --- | --- |
| 1 | C1-C2-O4-C5 -176°; C2-O4-C5-C6 -167°; O4-C5-C6-C7 58°; C5-C6-C7-F8 172°; C1-C2-N10-N11 119°; hydrogen bond O18-H···N14 2.01 Å | 0.000 |
| 2 | C1-C2-O4-C5 53°; C2-O4-C5-C6 164°; O4-C5-C6-C7 58°; C5-C6-C7-F8 177°; C1-C2-N10-N11 7°; hydrogen bond O18-H···N14 2.01 Å | 0.076 |
| 3 | C1-C2-O4-C5 -177°; C2-O4-C5-C6 -169°; O4-C5-C6-C7 176°; C5-C6-C7-F8 178°; C1-C2-N10-N11 116°; hydrogen bond O18-H···N14 2.01 Å | 0.148 |
| 4 | C1-C2-O4-C5 -30°; C2-O4-C5-C6 -178°; O4-C5-C6-C7 -65°; C5-C6-C7-F8 -166°; C1-C2-N10-N11 109°; hydrogen bond O18-H···N14 2.05 Å | 0.151 |
| 5 | C1-C2-O4-C5 54°; C2-O4-C5-C6 164°; O4-C5-C6-C7 174°; C5-C6-C7-F8 179°; C1-C2-N10-N11 6°; hydrogen bond O18-H···N14 2.02 Å | 0.156 |

### CP(C)c1ccc2c(c1)NCC2

| conformer | shape | energy above the lowest (eV) |
| --- | --- | --- |
| 1 | C1-P2-C4-C5 131° | 0.000 |
| 2 | C1-P2-C4-C5 52° | 0.002 |
| 3 | C1-P2-C4-C5 177° | 0.014 |
| 4 | C1-P2-C4-C5 133° | 0.096 |

### CC(=O)CC[C@@H](F)N=O

| conformer | shape | energy above the lowest (eV) |
| --- | --- | --- |
| 1 | C1-C2-C4-C5 -175°; C2-C4-C5-C6 68°; C4-C5-C6-F7 55°; C5-C6-N8-O9 75° | 0.000 |
| 2 | C1-C2-C4-C5 169°; C2-C4-C5-C6 -64°; C4-C5-C6-F7 177°; C5-C6-N8-O9 86° | 0.009 |
| 3 | C1-C2-C4-C5 178°; C2-C4-C5-C6 175°; C4-C5-C6-F7 -58°; C5-C6-N8-O9 -120° | 0.011 |
| 4 | C1-C2-C4-C5 179°; C2-C4-C5-C6 -68°; C4-C5-C6-F7 177°; C5-C6-N8-O9 -121° | 0.013 |
| 5 | C1-C2-C4-C5 -138°; C2-C4-C5-C6 79°; C4-C5-C6-F7 -49°; C5-C6-N8-O9 -116° | 0.043 |